Computed bond dissociation enthalpies of CC(CCF)OC(=O)Cc1ccc([N+](=O)[O-])cc1 (isolated molecules, 298.15 K, some bonds left out, ±3 kJ/mol)

| bond | radicals formed | bond dissociation enthalpy (kJ/mol) |
| --- | --- | --- |
| C-C | methyl radical, [CH3] + O=C(Cc1ccc([N+](=O)[O-])cc1)O[CH]CCF | 380.5 |
| C-C | C[CH]OC(=O)Cc1ccc([N+](=O)[O-])cc1 + [CH2]CF | 378.8 |
| C-C | [CH2]C(C)OC(=O)Cc1ccc([N+](=O)[O-])cc1 + [CH2]F | 391.1 |
| C-F | [CH2]CC(C)OC(=O)Cc1ccc([N+](=O)[O-])cc1 + fluorine atom, [F] | 473.2 |
| C-O | C[CH]CCF + [O]C(=O)Cc1ccc([N+](=O)[O-])cc1 | 385.2 |
| C-O | CC([O])CCF + O=[C]Cc1ccc([N+](=O)[O-])cc1 | 422.8 |
| C-C | CC(CCF)O[C]=O + [CH2]c1ccc([N+](=O)[O-])cc1 | 332.0 |
| C-C | [CH2]C(=O)OC(C)CCF + O=[N+]([O-])c1cc[c]cc1 | 415.6 |
| C-H | [CH2]C(CCF)OC(=O)Cc1ccc([N+](=O)[O-])cc1 + hydrogen atom, [H] | 431.4 |
| C-H | C[C](CCF)OC(=O)Cc1ccc([N+](=O)[O-])cc1 + hydrogen atom, [H] | 417.9 |
| C-H | CC([CH]CF)OC(=O)Cc1ccc([N+](=O)[O-])cc1 + hydrogen atom, [H] | 426.0 |
| C-H | CC(C[CH]F)OC(=O)Cc1ccc([N+](=O)[O-])cc1 + hydrogen atom, [H] | 419.0 |
| C-H | CC(CCF)OC(=O)[CH]c1ccc([N+](=O)[O-])cc1 + hydrogen atom, [H] | 358.9 |
| C-H | CC(CCF)OC(=O)Cc1[c]cc([N+](=O)[O-])cc1 + hydrogen atom, [H] | 475.7 |
| C-H | CC(CCF)OC(=O)Cc1c[c]c([N+](=O)[O-])cc1 + hydrogen atom, [H] | 483.5 |